Conformers (calculated, gas phase, atoms numbered as in the SMILES, hydrogens last, ±0.1 kcal/mol)

C#C[C@]1(Br)C[C@H](S)[C@H](B(O)O)[C@](C)(NC(N)=O)C1:

conformer	shape	energy above the lowest (kcal/mol)
1	C5-C6-S7-H23 173°; C6-C8-B9-O10 136°; C8-B9-O10-H25 8°; C8-B9-O11-H26 180°; C8-C12-N14-C15 60°; C2 on C3 equatorial; Br4 on C3 axial; S7 on C6 equatorial; B9 on C8 axial; C13 on C12 axial; N14 on C12 equatorial; hydrogen bond O10-H···O17 2.05 Å	0.00
2	C5-C6-S7-H23 -53°; C6-C8-B9-O10 -59°; C8-B9-O10-H25 -180°; C8-B9-O11-H26 -10°; C8-C12-N14-C15 179°; C2 on C3 equatorial; Br4 on C3 axial; S7 on C6 equatorial; B9 on C8 axial; C13 on C12 axial; N14 on C12 equatorial	4.68
3	C5-C6-S7-H23 177°; C6-C8-B9-O10 -52°; C8-B9-O10-H25 -180°; C8-B9-O11-H26 -180°; C8-C12-N14-C15 178°; C2 on C3 equatorial; Br4 on C3 axial; S7 on C6 equatorial; B9 on C8 axial; C13 on C12 axial; N14 on C12 equatorial	6.32
4	C5-C6-S7-H23 113°; C6-C8-B9-O10 143°; C8-B9-O10-H25 7°; C8-B9-O11-H26 177°; C8-C12-N14-C15 -71°; C2 on C3 equatorial; Br4 on C3 axial; S7 on C6 equatorial; B9 on C8 axial; C13 on C12 axial; N14 on C12 equatorial	6.38
5	C5-C6-S7-H23 155°; C6-C8-B9-O10 -34°; C8-B9-O10-H25 180°; C8-B9-O11-H26 6°; C8-C12-N14-C15 -70°; C2 on C3 equatorial; Br4 on C3 axial; S7 on C6 equatorial; B9 on C8 axial; C13 on C12 axial; N14 on C12 equatorial	6.46

C#C[C@]1(Br)C[C@H](S)[C@@H](B(O)O)[C@@](C)(NC(N)=O)C1:

conformer	shape	energy above the lowest (kcal/mol)
1	C5-C6-S7-H23 75°; C6-C8-B9-O10 -124°; C8-B9-O10-H25 2°; C8-B9-O11-H26 -179°; C8-C12-N14-C15 179°; C2 on C3 equatorial; Br4 on C3 axial; S7 on C6 equatorial; B9 on C8 equatorial; C13 on C12 equatorial; N14 on C12 axial; hydrogen bond N14-H···O11 2.03 Å	0.00
2	C5-C6-S7-H23 54°; C6-C8-B9-O10 -164°; C8-B9-O10-H25 176°; C8-B9-O11-H26 7°; C8-C12-N14-C15 -59°; C2 on C3 equatorial; Br4 on C3 axial; S7 on C6 equatorial; B9 on C8 equatorial; C13 on C12 equatorial; N14 on C12 axial	2.14
3	C5-C6-S7-H23 72°; C6-C8-B9-O10 -141°; C8-B9-O10-H25 -174°; C8-B9-O11-H26 175°; C8-C12-N14-C15 -72°; C2 on C3 equatorial; Br4 on C3 axial; S7 on C6 equatorial; B9 on C8 equatorial; C13 on C12 equatorial; N14 on C12 axial	3.46
4	C5-C6-S7-H23 50°; C6-C8-B9-O10 -158°; C8-B9-O10-H25 -12°; C8-B9-O11-H26 1°; C8-C12-N14-C15 -64°; C2 on C3 equatorial; Br4 on C3 axial; S7 on C6 equatorial; B9 on C8 equatorial; C13 on C12 equatorial; N14 on C12 axial	6.65

N#CC[C@H](N)C[N+](=O)[O-]:

conformer	shape	energy above the lowest (kcal/mol)
1	C2-C3-C4-N5 63°; C3-C4-N5-H13 168°; C3-C4-C6-N7 180°; C4-C6-N7-O8 58°	0.00
2	C2-C3-C4-N5 59°; C3-C4-N5-H13 -64°; C3-C4-C6-N7 -66°; C4-C6-N7-O8 97°	0.32
3	C2-C3-C4-N5 -59°; C3-C4-N5-H13 -64°; C3-C4-C6-N7 50°; C4-C6-N7-O8 63°; hydrogen bond N5-H···O8 2.30 Å	0.47
4	C2-C3-C4-N5 -176°; C3-C4-N5-H13 177°; C3-C4-C6-N7 73°; C4-C6-N7-O8 -73°	0.55
5	C2-C3-C4-N5 -63°; C3-C4-N5-H13 54°; C3-C4-C6-N7 -67°; C4-C6-N7-O8 98°	0.63

CS[C@H](O)/C=C/C(=O)C(C)=O:

conformer	shape	energy above the lowest (kcal/mol)
1	C1-S2-C3-O4 65°; S2-C3-O4-H16 48°; S2-C3-C5-C6 116°; C5-C6-C7-O8 1°; C6-C7-C9-C10 177°	0.00
2	C1-S2-C3-O4 -65°; S2-C3-O4-H16 -52°; S2-C3-C5-C6 122°; C5-C6-C7-O8 -3°; C6-C7-C9-C10 179°	0.86
3	C1-S2-C3-O4 68°; S2-C3-O4-H16 47°; S2-C3-C5-C6 117°; C5-C6-C7-O8 -173°; C6-C7-C9-C10 -148°	0.96
4	C1-S2-C3-O4 63°; S2-C3-O4-H16 49°; S2-C3-C5-C6 -102°; C5-C6-C7-O8 -4°; C6-C7-C9-C10 180°	1.82
5	C1-S2-C3-O4 -63°; S2-C3-O4-H16 -51°; S2-C3-C5-C6 -112°; C5-C6-C7-O8 0°; C6-C7-C9-C10 -178°	2.19

CS[C@H](O)/C=C\C(=O)C(C)=O:

conformer	shape	energy above the lowest (kcal/mol)
1	C1-S2-C3-O4 -63°; S2-C3-O4-H16 -67°; S2-C3-C5-C6 89°; C5-C6-C7-O8 2°; C6-C7-C9-C10 177°; hydrogen bond O4-H···O8 1.77 Å	0.00
2	C1-S2-C3-O4 63°; S2-C3-O4-H16 53°; S2-C3-C5-C6 -84°; C5-C6-C7-O8 2°; C6-C7-C9-C10 179°	1.06
3	C1-S2-C3-O4 -48°; S2-C3-O4-H16 -73°; S2-C3-C5-C6 42°; C5-C6-C7-O8 -139°; C6-C7-C9-C10 -165°; hydrogen bond O4-H···O11 1.86 Å	1.82
4	C1-S2-C3-O4 -63°; S2-C3-O4-H16 165°; S2-C3-C5-C6 -167°; C5-C6-C7-O8 -15°; C6-C7-C9-C10 -177°; hydrogen bond O4-H···O8 2.03 Å	2.00

O=C(OCNS(=O)(=O)c1cccc2c1CCO2)c1snnc1Cl:

conformer	shape	energy above the lowest (kcal/mol)
1	O1-C2-O3-C4 -6°; C2-O3-C4-N5 -61°; O3-C4-N5-S6 -68°; C4-N5-S6-O7 -175°; N5-S6-C9-C10 -112°	0.00
2	O1-C2-O3-C4 5°; C2-O3-C4-N5 61°; O3-C4-N5-S6 66°; C4-N5-S6-O7 174°; N5-S6-C9-C10 112°	0.36
3	O1-C2-O3-C4 -5°; C2-O3-C4-N5 -62°; O3-C4-N5-S6 -68°; C4-N5-S6-O7 -174°; N5-S6-C9-C10 77°	1.14
4	O1-C2-O3-C4 -12°; C2-O3-C4-N5 -121°; O3-C4-N5-S6 83°; C4-N5-S6-O7 51°; N5-S6-C9-C10 108°	3.92
5	O1-C2-O3-C4 -14°; C2-O3-C4-N5 -110°; O3-C4-N5-S6 69°; C4-N5-S6-O7 -171°; N5-S6-C9-C10 -106°	6.99